# Computed enthalpies of homolysis (isolated molecules, 298.15 K, some bonds left out, from a machine-learned potential, ±2 kJ/mol)

## C#Cc1nc(C(N)=O)cc(C(F)(F)F)c1C=NO

bond	radicals formed	enthalpy of homolysis (kJ/mol)
C-C	[C]#C + NC(=O)c1cc(C(F)(F)F)c(C=NO)[c]n1	550
C-C	C#Cc1n[c]cc(C(F)(F)F)c1C=NO + N[C]=O	420
C-N	C#Cc1nc([C]=O)cc(C(F)(F)F)c1C=NO + amino radical ([NH2])	443
C-C	C#Cc1nc(C(N)=O)c[c]c1C=NO + F[C](F)F	433
C-F	C#Cc1nc(C(N)=O)cc([C](F)F)c1C=NO + fluorine atom ([F])	489
C-C	C#Cc1[c]c(C(F)(F)F)cc(C(N)=O)n1 + [CH]=NO	458
N-O	C#Cc1nc(C(N)=O)cc(C(F)(F)F)c1C=[N] + hydroxyl radical ([OH])	263
C-H	[C]#Cc1nc(C(N)=O)cc(C(F)(F)F)c1C=NO + hydrogen atom ([H])	555
C-H	C#Cc1nc(C(N)=O)[c]c(C(F)(F)F)c1C=NO + hydrogen atom ([H])	492
C-H	C#Cc1nc(C(N)=O)cc(C(F)(F)F)c1[C]=NO + hydrogen atom ([H])	418
O-H	C#Cc1nc(C(N)=O)cc(C(F)(F)F)c1C=N[O] + hydrogen atom ([H])	348

## CC[SiH2]CF

bond	radicals formed	enthalpy of homolysis (kJ/mol)
C-C	methyl radical ([CH3]) + [CH2][SiH2]CF	363
C-Si	ethyl radical ([CH2]C) + FC[SiH2]	363
C-Si	CC[SiH2] + [CH2]F	352
C-F	[CH2][SiH2]CC + fluorine atom ([F])	437
C-H	[CH2]C[SiH2]CF + hydrogen atom ([H])	413
C-H	C[CH][SiH2]CF + hydrogen atom ([H])	407
Si-H	CC[SiH]CF + hydrogen atom ([H])	390
C-H	CC[SiH2][CH]F + hydrogen atom ([H])	396

## O=C1CCC(O)CC1Br

bond	radicals formed	enthalpy of homolysis (kJ/mol)
C-O	O=C1CC[CH]CC1Br + hydroxyl radical ([OH])	400
C-Br	O=C1[CH]CC(O)CC1 + bromine atom ([Br])	256
C-H	O=C1[CH]CC(O)CC1Br + hydrogen atom ([H])	384
C-H	O=C1C[CH]C(O)CC1Br + hydrogen atom ([H])	417
C-H	O=C1CC[C](O)CC1Br + hydrogen atom ([H])	397
O-H	[O]C1CCC(=O)C(Br)C1 + hydrogen atom ([H])	445
C-H	O=C1CCC(O)[CH]C1Br + hydrogen atom ([H])	403
C-H	O=C1CCC(O)C[C]1Br + hydrogen atom ([H])	373